**Tautomers (calculated, isolated molecules, 298.15 K, machine-learned potential, ±0.02 eV)**

tautomer A: tautomer B | ΔH (A to B) (eV) | ΔG (A to B) (eV)
COC1C=C(O)N(S)CC1: COC1CCN(S)C(=O)C1 | -0.738 | -0.767